# Reaction thermochemistry, calculated (gas phase, 298.15 K, ±2 kJ/mol)

reaction	type	heat of reaction (kJ/mol)
CC(CN)CC=O + methane (C) = CCCC=O + ethylamine (CCN)	exchange of groups with methane	21.1
CC(CN)CC=O + hydroxylamine (NO) = CC(CN)CC=NO + water (O)	oxime formation	-51.1
CC(CN)CC=O + methanol (CO) = COC(O)CC(C)CN	addition of methanol to the carbonyl group	-60.1
CC(CN)CC=O + methane (C) = ethane (CC) + NCCCC=O	exchange of groups with methane	18.0
CC(CN)CC=O + methylamine (CN) = CN=CCC(C)CN + water (O)	imine formation with methylamine	-16.4
CC(CN)CC=O + hydrogen cyanide (C#N) = CC(CN)CC(O)C#N	addition of hydrogen cyanide to the carbonyl group	-59.8
CC(CN)CC=O + chlorine (ClCl) = CC(Cl)(CN)CC=O + hydrogen chloride (Cl)	chlorination of a saturated carbon	-135.7
CC(CN)CC=O + hydrogen ([H][H]) = CC(CN)CCO	hydrogenation of the C=O bond	-76.6
CC(C[SiH3])CC=O + methane (C) = ethane (CC) + O=CCCC[SiH3]	exchange of groups with methane	15.9
CC(C[SiH3])CC=O + chlorine (ClCl) = CC(CC=O)C([SiH3])Cl + hydrogen chloride (Cl)	chlorination of a saturated carbon	-121.0
CC(C[SiH3])CC=O + chlorine (ClCl) = CC(C[SiH3])C(Cl)C=O + hydrogen chloride (Cl)	chlorination of a saturated carbon	-117.9
CC(C[SiH3])CC=O + methylamine (CN) = CN=CCC(C)C[SiH3] + water (O)	imine formation with methylamine	-19.8
CC(C[SiH3])CC=O + hydrogen peroxide (OO) = CC(C[SiH3])CC(=O)O + water (O)	oxidation of the C(=O)-H group with hydrogen peroxide	-372.3
CC(C[SiH3])CC=O + hydroxylamine (NO) = CC(C[SiH3])CC=NO + water (O)	oxime formation	-52.1
CC(C[SiH3])CC=O + hydrogen cyanide (C#N) = CC(C[SiH3])CC(O)C#N	addition of hydrogen cyanide to the carbonyl group	-52.3
CC(C[SiH3])CC=O + hydrogen ([H][H]) = CC(C[SiH3])CCO	hydrogenation of the C=O bond	-67.3